Electron affinities of radicals, computed (gas phase, 298.15 K, ±0.6 kcal/mol):

{"radical": "[CH2]S(=O)(=O)c1nc2ccc(C(N)=O)cc2[nH]1", "anion": "[CH2-]S(=O)(=O)c1nc2ccc(C(N)=O)cc2[nH]1", "electron_affinity_kcal_per_mol": 68.1}
{"radical": "CS(=O)(=O)c1nc2ccc(C([NH])=O)cc2[nH]1", "anion": "CS(=O)(=O)c1nc2ccc(C([NH-])=O)cc2[nH]1", "electron_affinity_kcal_per_mol": 77.6}
{"radical": "CS(=O)(=O)C1=Nc2ccc(C(N)=O)cc2[N]1", "anion": "CS(=O)(=O)c1nc2ccc(C(N)=O)cc2[n-]1", "electron_affinity_kcal_per_mol": 95.7}
{"radical": "[CH2]C(=O)Oc1ccc(Cc2ccccc2)[nH]1", "anion": "[CH2-]C(=O)Oc1ccc(Cc2ccccc2)[nH]1", "electron_affinity_kcal_per_mol": 54.6}
{"radical": "CC(=O)OC1=CC=C(Cc2ccccc2)[N]1", "anion": "CC(=O)Oc1ccc(Cc2ccccc2)[n-]1", "electron_affinity_kcal_per_mol": 57.3}
{"radical": "CC(C)C(C)(C)[CH]C(=O)O", "anion": "CC(C)C(C)(C)[CH-]C(=O)O", "electron_affinity_kcal_per_mol": 41.3}
{"radical": "CC(C)C(C)(C)CC([O])=O", "anion": "CC(C)C(C)(C)CC(=O)[O-]", "electron_affinity_kcal_per_mol": 78.9}
{"radical": "[O]B(O)N1CCCN1", "anion": "[O-]B(O)N1CCCN1", "electron_affinity_kcal_per_mol": 45.3}
{"radical": "OB(O)N1CCC[N]1", "anion": "OB(O)N1CCC[N-]1", "electron_affinity_kcal_per_mol": 10.3}
{"radical": "C=CC=C(C=O)CC[O]", "anion": "C=CC=C(C=O)CC[O-]", "electron_affinity_kcal_per_mol": 51.7}
{"radical": "[CH2]S(=O)(=O)C1CCC(S(C)(=O)=O)CC1", "anion": "[CH2-]S(=O)(=O)C1CCC(S(C)(=O)=O)CC1", "electron_affinity_kcal_per_mol": 58.8}
{"radical": "CS(=O)(=O)[C]1CCC(S(C)(=O)=O)CC1", "anion": "CS(=O)(=O)[C-]1CCC(S(C)(=O)=O)CC1", "electron_affinity_kcal_per_mol": 51.2}
{"radical": "O=C[CH]OC(=S)CC1CO1", "anion": "O=C[CH-]OC(=S)CC1CO1", "electron_affinity_kcal_per_mol": 57.7}